Bonds broken and formed (computed, isolated molecules, 298.15 K, bond dissociation enthalpies in kcal/mol, from a machine-learned potential, ±0.5 kcal/mol)

CC(C)(C)CO[SiH3] + hydrogen chloride (Cl) → CC(C)(C)CO[SiH2]Cl + hydrogen ([H][H]): ΔH -24.1 kcal/mol
  broken: Si-H in CC(C)(C)CO[SiH3] 92.7, Cl-H in hydrogen chloride (Cl) 103.0
  formed: Si-Cl in CC(C)(C)CO[SiH2]Cl 115.7, H-H in hydrogen ([H][H]) 104.1